Calculated positions (Å), relaxed molecules. Atoms in no particular order

atom x y z
C1 0.808 -1.833 0.481
Br2 2.530 -2.593 0.789
H3 -1.987 0.827 -1.157
C4 -1.136 1.490 -1.013
H5 -0.826 1.912 -1.962
H6 -1.436 2.274 -0.322
O7 0.014 -2.270 -0.283
O8 1.045 0.455 -0.926
O9 -0.319 0.298 0.858
C10 0.502 -0.648 1.409
O11 0.816 -0.623 2.553
C12 -0.010 0.709 -0.428

Bonds of each atom but hydrogen, with their lengths:
C1: Br2 1.907, O7 1.185, C10 1.536
Br2: C1 1.907
C4: H3 1.088, H5 1.084, H6 1.087, C12 1.490
O7: C1 1.185
O8: C12 1.194
O9: C10 1.368, C12 1.385
C10: C1 1.536, O9 1.368, O11 1.187
O11: C10 1.187
C12: C4 1.490, O8 1.194, O9 1.385

Double bonds: C1=O7, O8=C12, C10=O11

SMILES: CC(=O)OC(=O)C(=O)Br

Atoms in the order of the SMILES: C4, C12, O8, O9, C10, O11, C1, O7, Br2

atom x y z
H1 1.970 -0.883 -1.153
H2 0.758 1.951 0.050
O3 0.038 1.118 -1.653
C4 -1.224 -0.561 0.316
C5 -0.050 1.912 1.818
C6 -0.020 0.467 2.310
C7 1.557 -0.928 -2.155
H8 -1.006 2.137 1.337
C9 -1.043 -1.206 -1.049
S10 -0.062 -0.220 -2.180
H11 -1.991 -1.312 -1.577
O12 1.022 2.205 0.942
O13 -0.590 -0.418 -3.498
H14 0.903 -0.279 0.558
H15 0.859 0.337 2.944
H16 -2.014 -1.101 0.844
H17 0.227 -1.543 1.562
C18 0.040 -0.541 1.169
H19 -1.591 0.452 0.158
H20 2.147 -0.317 -2.837
H21 -0.576 -2.191 -0.995
H22 -0.899 0.288 2.936
H23 1.499 -1.950 -2.519
H24 0.046 2.583 2.671

Bonds of each atom but hydrogen, with their lengths:
O3: S10 1.442
C4: C9 1.521, H16 1.093, C18 1.525, H19 1.089
C5: C6 1.527, H8 1.094, O12 1.415, H24 1.090
C6: C5 1.527, H15 1.092, C18 1.524, H22 1.094
C7: H1 1.085, S10 1.767, H20 1.089, H23 1.086
C9: C4 1.521, S10 1.793, H11 1.090, H21 1.091
S10: O3 1.442, C7 1.767, C9 1.793, O13 1.434
O12: H2 0.964, C5 1.415
O13: S10 1.434
C18: C4 1.525, C6 1.524, H14 1.089, H17 1.092

Double bonds: O3=S10, S10=O13

SMILES: CS(=O)(=O)CCCCCO

Atoms in the order of the SMILES: C7, S10, O13, O3, C9, C4, C18, C6, C5, O12

atom x y z
H1 -3.377 0.788 -4.019
H2 2.180 -1.572 1.643
H3 0.788 -1.243 -0.360
H4 1.751 0.583 3.825
C5 0.832 0.008 1.412
H6 -2.234 -0.411 -4.201
N7 -2.427 0.510 -3.844
C8 2.241 -0.319 3.464
C9 -0.568 0.349 -0.588
H10 2.048 -1.121 4.177
H11 0.399 0.897 1.861
C12 -1.982 0.734 -2.546
C13 1.754 -0.684 2.099
H14 -0.986 1.238 -0.126
H15 -2.398 1.617 -2.077
C16 -1.055 0.004 -1.901
H17 3.317 -0.146 3.465
C18 0.360 -0.354 0.093
H19 -0.643 -0.879 -2.379

Bonds of each atom but hydrogen, with their lengths:
C5: H11 1.086, C13 1.342, C18 1.447
N7: H1 1.005, H6 1.006, C12 1.390
C8: H4 1.088, H10 1.090, C13 1.495, H17 1.090
C9: H14 1.086, C16 1.442, C18 1.349
C12: N7 1.390, H15 1.083, C16 1.345
C13: H2 1.085, C5 1.342, C8 1.495
C16: C9 1.442, C12 1.345, H19 1.085
C18: H3 1.086, C5 1.447, C9 1.349

Double bonds: C5=C13, C9=C18, C12=C16

SMILES: C/C=C/C=C/C=C/N

Atoms in the order of the SMILES: C8, C13, C5, C18, C9, C16, C12, N7

atom x y z
H1 -1.571 2.350 0.909
C2 0.677 2.111 2.874
O3 -0.904 -3.095 -1.653
C4 -0.670 2.734 0.432
C5 -2.281 -3.439 -1.852
C6 -0.694 -1.824 -1.281
H7 0.689 3.169 3.132
H8 -2.837 -3.319 -0.927
C9 0.600 0.179 0.737
H10 1.538 1.629 3.333
H11 -2.721 -2.805 -2.616
H12 -0.445 -0.105 0.875
P13 0.802 1.939 1.090
O14 2.067 2.471 0.519
H15 -0.594 3.807 0.599
H16 -0.238 1.657 3.250
C17 1.064 -0.118 -0.695
O18 2.460 0.050 -0.810
O19 -1.587 -1.027 -1.121
H20 1.224 -0.393 1.427
H21 1.182 -2.248 -0.377
C22 0.772 -1.547 -1.106
H23 -0.729 2.549 -0.640
H24 -2.278 -4.475 -2.168
H25 2.656 0.947 -0.493
H26 1.276 -1.755 -2.050
H27 0.539 0.551 -1.387

Bonds of each atom but hydrogen, with their lengths:
C2: H7 1.089, H10 1.088, P13 1.797, H16 1.088
O3: C5 1.433, C6 1.341
C4: H1 1.089, P13 1.798, H15 1.089, H23 1.089
C5: O3 1.433, H8 1.086, H11 1.086, H24 1.083
C6: O3 1.341, O19 1.208, C22 1.502
C9: H12 1.092, P13 1.806, C17 1.534, H20 1.092
P13: C2 1.797, C4 1.798, C9 1.806, O14 1.486
O14: P13 1.486
C17: C9 1.534, O18 1.411, C22 1.515, H27 1.096
O18: C17 1.411, H25 0.971
O19: C6 1.208
C22: C6 1.502, C17 1.515, H21 1.091, H26 1.090

Double bonds: C6=O19, P13=O14

SMILES: COC(=O)C[C@H](O)CP(C)(C)=O

Atoms in the order of the SMILES: C5, O3, C6, O19, C22, C17, O18, C9, P13, C4, C2, O14